**Proton affinities, calculated (isolated molecules, 298.15 K, from a machine-learned potential, ±1.8 kJ/mol)**

**CCOCBr**

ion formed: atom; proton affinity (kJ/mol)
- CC[OH+]CBr: O; 763.7

**CCOCC(=O)OC**

- CCOCC(=[OH+])OC: O; 857.4
- CC[OH+]CC(=O)OC: O; 841.7
- CCOCC(=O)[OH+]C: O; 779.4

**CCOCC(C)=O**

- CC[OH+]CC(C)=O: O; 845.7

**CCOCC(N)=O**

- CCOCC(N)=[OH+]: O; 884.2

**CCOCC1CC1**

- CC[OH+]CC1CC1: O; 843.0

**CCOCC=O**

- CC[OH+]CC=O: O; 820.0
- CCOCC=[OH+]: O; 813.2

**CCOCCN**

- CCOCC[NH3+]: N; 935.6

**CCOCCO**

- CC[OH+]CCO: O; 844.3

**CCOCN(C)C**

- CCOC[NH+](C)C: N; 950.2

**CCOCOC**

- CC[OH+]COC: O; 815.5
- CCOC[OH+]C: O; 810.4

**CCOCOC(F)(F)F**

- CC[OH+]COC(F)(F)F: O; 773.4

**CCOCS(C)(=O)=O**

- CCOCS(C)(=O)=[OH+]: O; 811.2
- CC[OH+]CS(C)(=O)=O: O; 793.7